## Bond lengths and angles of O=S(=O)(NCc1nnns1)c1ccccc1, computed (isolated molecules, atoms numbered as in the SMILES, hydrogens last)

bond: length (Å)
O1=S2: 1.426
S2=O3: 1.424
S2-N4: 1.643
N4-C5: 1.454
C5-C6: 1.505
C6:N7: 1.311
N7:N8: 1.353
N8:N9: 1.278
N9:S10: 1.680
S2-C11: 1.766
C11:C12: 1.394
C12:C13: 1.387
C13:C14: 1.394
C14:C15: 1.390
C15:C16: 1.392
S10:C6: 1.691
C16:C11: 1.390
N4-H17: 1.012
C5-H18: 1.089
C5-H19: 1.088
C12-H20: 1.081
C13-H21: 1.080
C14-H22: 1.081
C15-H23: 1.080
C16-H24: 1.080

angle: value (degrees)
O1-S2-O3: 122.5
O1-S2-N4: 106.8
O1-S2-C11: 106.7
O3-S2-N4: 105.0
O3-S2-C11: 109.2
N4-S2-C11: 105.5
S2-N4-C5: 118.3
N4-C5-C6: 111.9
C5-C6-N7: 120.8
C5-C6-S10: 127.8
N7-C6-S10: 111.4
C6-N7-N8: 111.6
N7-N8-N9: 115.8
N8-N9-S10: 110.7